**Heats of reaction (computed, gas phase, 298.15 K, ±0.6 kcal/mol)**

{"reaction": "C#Cc1cc(Cl)ccn1 + hydrogen ([H][H]) = C=Cc1cc(Cl)ccn1", "type": "hydrogenation of the C#C bond to C=C", "reaction_enthalpy_kcal_per_mol": -44.6, "gibbs_energy_of_reaction_kcal_per_mol": -35.6}
{"reaction": "C#Cc1cc(F)ccn1 + nitric acid (O[N+](=O)[O-]) = C#Cc1cc(F)cc([N+](=O)[O-])n1 + water (O)", "type": "nitration of the aromatic ring with nitric acid", "reaction_enthalpy_kcal_per_mol": -26.6, "gibbs_energy_of_reaction_kcal_per_mol": -25.3}
{"reaction": "C#Cc1cc(N(C)C)ccn1 + methane (C) = acetylene (C#C) + Cc1cc(N(C)C)ccn1", "type": "exchange of groups with methane", "reaction_enthalpy_kcal_per_mol": 5.1, "gibbs_energy_of_reaction_kcal_per_mol": 4.6}
{"reaction": "C#Cc1cc(N)ccn1 + hydrogen ([H][H]) = C=Cc1cc(N)ccn1", "type": "hydrogenation of the C#C bond to C=C", "reaction_enthalpy_kcal_per_mol": -44.0, "gibbs_energy_of_reaction_kcal_per_mol": -35.1}